Calculated reaction thermochemistry (gas phase, 298.15 K, from a machine-learned potential, ±0.7 kcal/mol)

reaction: type; reaction enthalpy (kcal/mol); Gibbs energy of reaction (kcal/mol)
Cc1ncc(C#N)cn1 + C ⇌ C#N + Cc1cnc(C)nc1: exchange of groups with methane; 6.4; 5.4
Cc1ncc(C#N)cn1 + ClCl ⇌ Cc1ncc(C#N)c(Cl)n1 + Cl: chlorination of the aromatic ring; -29.2; -28.7
Cc1ncc(C#N)cn1 + ClCl ⇌ N#Cc1cnc(CCl)nc1 + Cl: chlorination of a saturated carbon; -24.1; -23.2
Cc1ncc(C#N)cn1 + O ⇌ Cc1ncc(C(N)=O)cn1: addition of water to the C≡N bond; -18.6; -7.4
COc1cc(F)cc(O)n1 + O[N+](=O)[O-] ⇌ COc1cc(F)c([N+](=O)[O-])c(O)n1 + O: nitration of the aromatic ring with nitric acid; -23.3; -21.5
COc1cc(F)cc(O)n1 + O[N+](=O)[O-] ⇌ COc1nc(O)cc(F)c1[N+](=O)[O-] + O: nitration of the aromatic ring with nitric acid; -19.0; -17.9
COc1cc(F)cc(O)n1 + ClCl ⇌ Oc1cc(F)cc(OCCl)n1 + Cl: chlorination of a saturated carbon; -29.1; -28.5
COc1cc(F)cc(O)n1 + ClCl ⇌ COc1nc(O)cc(F)c1Cl + Cl: chlorination of the aromatic ring; -23.9; -23.4
C=CC(CC(C=C)S(C)=O)NC(C)=O + Cl ⇌ C=CC(CC(C(C)Cl)S(C)=O)NC(C)=O: addition of hydrogen chloride to the C=C bond; -14.9; -3.2
C=CC(CC(C=C)S(C)=O)NC(C)=O + Br ⇌ C=CC(CC(NC(C)=O)C(C)Br)S(C)=O: addition of hydrogen bromide to the C=C bond; -19.5; -7.5
C=CC(CC(C=C)S(C)=O)NC(C)=O + [H][H] ⇌ C=CC(CC(CC)NC(C)=O)S(C)=O: hydrogenation of the C=C bond; -31.0; -21.9
C=CC(CC(C=C)S(C)=O)NC(C)=O + ClCl ⇌ C=CC(CC(Cl)(C=C)NC(C)=O)S(C)=O + Cl: chlorination of a saturated carbon; -27.4; -26.1
NCOC(=O)C(O)S + O ⇌ NCO + O=C(O)C(O)S: hydrolysis of the C(=O)-O bond; 5.0; 3.8
NCOC(=O)C(O)S + ClCl ⇌ NCOC(=O)C(O)(S)Cl + Cl: chlorination of a saturated carbon; -27.2; -26.5
NCOC(=O)C(O)S + ClCl ⇌ NC(Cl)OC(=O)C(O)S + Cl: chlorination of a saturated carbon; -28.8; -28.1
NCOC(=O)C(O)S + C ⇌ CC(O)S + NCOC=O: exchange of groups with methane; 6.2; 4.2
CC(CCN)CS(C)(=O)=O + ClCl ⇌ CC(Cl)(CCN)CS(C)(=O)=O + Cl: chlorination of a saturated carbon; -29.7; -28.6
CC(CCN)CS(C)(=O)=O + C ⇌ CC(C)CS(C)(=O)=O + CCN: exchange of groups with methane; 3.4; 0.5
CC(CCN)CS(C)(=O)=O + ClCl ⇌ CS(=O)(=O)CC(CCl)CCN + Cl: chlorination of a saturated carbon; -28.7; -28.3
CC(CCN)CS(C)(=O)=O + C ⇌ CC + CS(=O)(=O)CCCCN: exchange of groups with methane; 3.8; 3.2
N#Cc1cncc(CN)c1 + ClCl ⇌ N#Cc1cnc(Cl)c(CN)c1 + Cl: chlorination of the aromatic ring; -30.7; -30.0
N#Cc1cncc(CN)c1 + ClCl ⇌ N#Cc1cncc(C(N)Cl)c1 + Cl: chlorination of a saturated carbon; -32.6; -31.5
N#Cc1cncc(CN)c1 + C ⇌ CN + Cc1cncc(C#N)c1: exchange of groups with methane; 4.2; 1.8
N#Cc1cncc(CN)c1 + O ⇌ NCc1cncc(C(N)=O)c1: addition of water to the C≡N bond; -17.8; -6.5